## Enthalpies of isomers, calculated (gas phase, 298.15 K)

### C7H13NO2S (±2 kJ/mol)

isomer: ΔH relative to the lowest isomer listed (kJ/mol)
C#CCS(=O)(=O)NCC(C)C: 252.9
C=C[C@H](N/C=C\C)S(C)(=O)=O: 214.7
C=CCN(C)C(=O)C[S@](C)=O: 179.1
CS(=O)(=O)[C@H]1CN[C@@H]2CC[C@@H]21: 172.5
C[S@](=O)CC(=O)NCC1CC1: 165.9
CSCOC(=O)[C@H](N)C1CC1: 146.7
CC(=O)N[C@H]1CC[C@H]1[S@](C)=O: 143.6
CSCOC(=O)/C=C/N(C)C: 122.8
COC(=O)[C@H]1CCN(SC)C1: 111.8
CS[C@H]1C[C@H](N(C)C)OC1=O: 75.3
CC(=O)N[C@H](CS)CCC=O: 39.4
NC(=O)[C@H]1CCC[C@H](CO)S1: 0.0

### C12H13NO (±1 kJ/mol)

C=CC/C=C\c1cccc(C(N)=O)c1: 1.6
C=CC/C=C/c1cccc(C(N)=O)c1: 0.0

### C13H13N (±3 kJ/mol)

C#Cc1c[nH]c2cc(C(C)C)ccc12: 113.1
Cc1ccc2ccc(C3CC3)nc2c1: 21.2
C=Cc1ccc2ccc(CC)cc2n1: 0.0